Calculated heats of reaction (gas phase, 298.15 K, ±0.019 to 0.04 eV):

reaction: type; ΔH (eV); Gibbs energy of reaction (eV)
- N#CCN1CC1Br + N (ammonia) → N#CCN1CC1N + Br (hydrogen bromide): exchange of bromine for amino; -0.053; -0.027
- N#CCN1CC1C(N)=O + O (water) → N (ammonia) + N#CCN1CC1C(=O)O: hydrolysis of the C(=O)-N bond; 0.182; 0.198
- N#CCN1CC1[SiH3] + ClCl (chlorine) → N#CC(Cl)N1CC1[SiH3] + Cl (hydrogen chloride): chlorination of a saturated carbon; -1.144; -1.120
- N#CN1CC1Cc1ccccc1 + ClCl (chlorine) → N#CN1CC1Cc1ccccc1Cl + Cl (hydrogen chloride): chlorination of the aromatic ring; -1.305; -1.257
- N#Cc1ccc(C2CN2C(N)=O)cc1 + O[N+](=O)[O-] (nitric acid) → N#Cc1ccc(C2CN2C(N)=O)cc1[N+](=O)[O-] + O (water): nitration of the aromatic ring with nitric acid; -1.011; -0.939
- N#Cc1ccc(C2CN2C2CO2)cc1 + ClCl (chlorine) → N#Cc1ccc(C2CN2C2(Cl)CO2)cc1 + Cl (hydrogen chloride): chlorination of a saturated carbon; -1.284; -1.246
- NC(=O)N1CC1 + O (water) → N (ammonia) + O=C(O)N1CC1: hydrolysis of the C(=O)-N bond; 0.225; 0.243
- NC(=O)N1CC1c1cccs1 + O[N+](=O)[O-] (nitric acid) → NC(=O)N1CC1c1cc([N+](=O)[O-])cs1 + O (water): nitration of the aromatic ring with nitric acid; -1.236; -1.179
- NCN1CC1 + ClCl (chlorine) → NCN1CC1Cl + Cl (hydrogen chloride): chlorination of a saturated carbon; -1.270; -1.258
- NN1CC1 + ClCl (chlorine) → NN1CC1Cl + Cl (hydrogen chloride): chlorination of a saturated carbon; -1.255; -1.242
- NN1CC1Cc1ccccc1 + C (methane) → CC1CN1N + Cc1ccccc1 (toluene): exchange of groups with methane; 0.149; 0.026
- Nc1ccc(N2CC2)cc1 + ClCl (chlorine) → Nc1ccc(N2CC2)cc1Cl + Cl (hydrogen chloride): chlorination of the aromatic ring; -1.330; -1.300